Computed geometry (isolated molecules, Å, at the energy minimum)

O/N=C\[C@H]1CNCc2occc21, C8H10N2O2

Rotational constants (GHz): 1.665, 0.694, 0.517

22
O/N=C\[C@H]1CNCc2occc21 C8H10N2O2
O 0.446 -3.442 -0.494
N 0.625 -3.030 0.838
C 0.496 -1.766 0.952
C 0.179 -0.797 -0.146
C -1.353 -0.735 -0.369
N -1.792 0.367 -1.217
C -1.493 1.677 -0.637
C -0.124 1.672 -0.052
O 0.505 2.813 0.332
C 1.725 2.431 0.811
C 1.876 1.087 0.736
C 0.653 0.587 0.171
H 0.593 -4.387 -0.433
H 0.612 -1.404 1.967
H 0.646 -1.165 -1.062
H -1.690 -1.674 -0.803
H -1.844 -0.620 0.600
H -1.334 0.295 -2.117
H -2.239 1.902 0.129
H -1.587 2.439 -1.410
H 2.359 3.225 1.159
H 2.741 0.526 1.045

O/N=C/[C@H]1CO[C@H]1Cl, C4H6ClNO2

Rotational constants (GHz): 2.810, 1.049, 0.823

14
O/N=C/[C@H]1CO[C@H]1Cl C4H6ClNO2
O 0.697 -2.900 -1.204
N 0.757 -1.966 -0.167
C 0.157 -0.890 -0.496
C 0.144 0.227 0.476
C 0.573 1.628 0.006
O -0.587 2.210 0.652
C -1.171 0.946 0.830
Cl -2.511 0.651 -0.330
H 1.169 -3.651 -0.838
H -0.318 -0.786 -1.467
H 0.662 -0.072 1.384
H 1.499 2.024 0.414
H 0.533 1.771 -1.074
H -1.604 0.807 1.814